Dissociation curves of CC and CF, C···C (calculated, gas phase, molecules kept rigid in the shapes that they have in contact, zero with the same shapes far apart, ±0.1 kcal/mol):

| distance (Å) | interaction energy (kcal/mol) |
| --- | --- |
| 3.29 | -0.2 |
| 3.49 | -1.0 |
| 3.69 | -1.2 |
| 3.89 | -1.1 |
| 4.09 | -0.9 |
| 4.39 | -0.7 |
| 4.69 | -0.5 |
| 5.19 | -0.3 |
| 5.69 | -0.1 |
| 6.69 | -0.1 |
| 7.69 | 0.0 |
| 9.69 | 0.0 |